Bond dissociation enthalpy by substituent (computed, gas phase, 298.15 K, ±0.5 kcal/mol)

substituent     molecule                    product                          bond dissociation enthalpy (kcal/mol)
nitro           CC(=O)CSC(=O)C[N+](=O)[O-]  CC(=O)C[S] + O=[C]C[N+](=O)[O-]  75.9
H               CC(=O)CSC(C)=O              CC(=O)C[S] + C[C]=O              76.0
4-methylphenyl  CC(=O)CSC(=O)Cc1ccc(C)cc1   CC(=O)C[S] + Cc1ccc(C[C]=O)cc1   76.6
cyanomethyl     CC(=O)CSC(=O)CCC#N          CC(=O)C[S] + N#CCC[C]=O          76.8
methylsulfinyl  CC(=O)CSC(=O)CS(C)=O        CC(=O)C[S] + CS(=O)C[C]=O        77.9
methylsulfonyl  CC(=O)CSC(=O)CS(C)(=O)=O    CC(=O)C[S] + CS(=O)(=O)C[C]=O    78.6